Calculated vibrations (gas phase, harmonic):

**O=C([C@H](F)O[C@]1(F)SCCC[C@@H]1Cc1ncns1)N1CCCCC1, C15H21F2N3O2S2**

Vibrational wavenumbers, cm⁻¹: 16, 22, 31, 38, 47, 57, 68, 90, 99, 133, 138, 147, 153, 186, 213, 250, 256, 278, 286, 304, 317, 324, 337, 358, 368, 415, 428, 464, 472, 489, 515, 542, 551, 568, 602, 626, 628, 654, 698, 707, 735, 756, 780, 788, 841, 844, 875, 883, 889, 897, 905, 925, 929, 950, 975, 987, 999, 1024, 1038, 1052, 1056, 1072, 1079, 1094, 1110, 1113, 1139, 1148, 1156, 1184, 1196, 1201, 1212, 1217, 1236, 1271, 1272, 1283, 1285, 1300, 1304, 1305, 1307, 1329, 1345, 1359, 1379, 1379, 1385, 1394, 1398, 1400, 1404, 1407, 1424, 1429, 1473, 1480, 1486, 1490, 1496, 1498, 1500, 1509, 1519, 1527, 1533, 1726, 3023, 3034, 3034, 3037, 3046, 3050, 3051, 3055, 3058, 3074, 3081, 3086, 3091, 3092, 3101, 3110, 3117, 3119, 3121, 3125, 3226
Zero-point energy: 228.0 kcal/mol
Entropy at 298.15 K (vibrations below 60 cm^-1 counted as 60): 666.6 J/(mol K)
Rotational constants (GHz): 0.272, 0.153, 0.110

**O=C([C@H](F)O[C@@]1(F)SCCC[C@H]1Cc1ncns1)N1CCCCC1, C15H21F2N3O2S2**

Vibrational wavenumbers, cm⁻¹: 12, 28, 35, 46, 58, 64, 73, 84, 112, 126, 153, 163, 194, 209, 213, 236, 257, 270, 287, 319, 329, 345, 374, 383, 404, 414, 427, 452, 476, 498, 506, 544, 550, 572, 609, 623, 661, 664, 693, 706, 744, 770, 788, 810, 821, 835, 852, 864, 872, 887, 898, 923, 929, 932, 969, 976, 994, 1011, 1043, 1049, 1053, 1060, 1069, 1088, 1091, 1108, 1116, 1150, 1164, 1182, 1188, 1194, 1202, 1212, 1240, 1278, 1281, 1288, 1290, 1301, 1309, 1310, 1325, 1330, 1357, 1362, 1373, 1384, 1387, 1388, 1393, 1400, 1402, 1408, 1413, 1432, 1470, 1480, 1482, 1486, 1487, 1490, 1493, 1500, 1509, 1522, 1532, 1715, 3020, 3026, 3028, 3032, 3036, 3038, 3050, 3056, 3059, 3062, 3079, 3083, 3090, 3100, 3106, 3112, 3118, 3139, 3150, 3178, 3224
Zero-point energy: 228.2 kcal/mol
Entropy at 298.15 K (vibrations below 60 cm^-1 counted as 60): 656.3 J/(mol K)
Rotational constants (GHz): 0.240, 0.227, 0.163

**CC(C)c1cccc(/C=C/CN(C)C)c1, C14H21N**

Vibrational wavenumbers, cm⁻¹: 16, 28, 53, 58, 87, 120, 127, 212, 231, 233, 257, 265, 272, 280, 304, 317, 328, 382, 404, 438, 460, 474, 530, 573, 612, 639, 711, 738, 794, 833, 870, 892, 907, 923, 933, 957, 974, 989, 995, 1000, 1016, 1054, 1069, 1070, 1110, 1121, 1131, 1141, 1174, 1180, 1189, 1208, 1213, 1257, 1285, 1306, 1311, 1321, 1347, 1349, 1352, 1374, 1400, 1402, 1421, 1441, 1469, 1480, 1489, 1492, 1493, 1497, 1504, 1506, 1509, 1514, 1518, 1524, 1629, 1653, 1708, 2918, 2930, 2937, 3031, 3033, 3034, 3046, 3075, 3083, 3105, 3110, 3116, 3118, 3123, 3134, 3134, 3159, 3171, 3173, 3179, 3198
Zero-point energy: 200.5 kcal/mol
Entropy at 298.15 K (vibrations below 60 cm^-1 counted as 60): 536.7 J/(mol K)
Rotational constants (GHz): 1.191, 0.223, 0.205

**CC(C)c1cccc(/C=C\CN(C)C)c1, C14H21N**

Vibrational wavenumbers, cm⁻¹: 22, 42, 59, 87, 101, 118, 141, 218, 230, 244, 268, 275, 288, 302, 320, 333, 388, 407, 429, 446, 468, 480, 532, 565, 625, 681, 717, 722, 761, 820, 877, 883, 921, 935, 944, 963, 973, 974, 993, 1001, 1014, 1057, 1064, 1078, 1098, 1110, 1123, 1140, 1166, 1180, 1187, 1207, 1217, 1254, 1268, 1301, 1306, 1318, 1348, 1354, 1382, 1390, 1401, 1420, 1439, 1448, 1469, 1471, 1492, 1493, 1497, 1498, 1505, 1509, 1510, 1514, 1520, 1526, 1627, 1652, 1691, 2920, 2933, 2941, 3028, 3031, 3031, 3065, 3072, 3081, 3103, 3108, 3111, 3114, 3120, 3129, 3140, 3165, 3165, 3168, 3175, 3196
Zero-point energy: 201.0 kcal/mol
Entropy at 298.15 K (vibrations below 60 cm^-1 counted as 60): 523.9 J/(mol K)
Rotational constants (GHz): 0.743, 0.452, 0.316

**CC(=O)N[C@H]1Cc2cccnc2C1, C10H12N2O**

Vibrational wavenumbers, cm⁻¹: 39, 53, 59, 93, 154, 194, 245, 319, 361, 368, 419, 440, 458, 509, 552, 605, 618, 649, 724, 738, 793, 820, 866, 901, 911, 937, 962, 991, 1002, 1018, 1058, 1061, 1063, 1097, 1109, 1157, 1182, 1232, 1239, 1252, 1272, 1289, 1301, 1343, 1351, 1386, 1409, 1460, 1478, 1480, 1490, 1495, 1500, 1544, 1624, 1643, 1741, 3039, 3050, 3057, 3108, 3113, 3123, 3138, 3152, 3177, 3186, 3208, 3650
Zero-point energy: 130.2 kcal/mol
Entropy at 298.15 K (vibrations below 60 cm^-1 counted as 60): 448.8 J/(mol K)
Rotational constants (GHz): 1.762, 0.463, 0.451

**C[C@H](c1c[nH]c(C(N)=O)c1)c1ccc2nn[nH]c2c1, C13H13N5O**

Vibrational wavenumbers, cm⁻¹: 23, 28, 38, 76, 98, 125, 149, 207, 218, 230, 246, 252, 278, 305, 337, 402, 428, 441, 457, 485, 511, 531, 549, 582, 604, 652, 656, 664, 678, 697, 738, 768, 778, 782, 807, 820, 833, 835, 878, 944, 972, 974, 985, 1007, 1022, 1045, 1070, 1088, 1090, 1133, 1146, 1154, 1174, 1231, 1244, 1278, 1295, 1302, 1304, 1333, 1356, 1394, 1407, 1414, 1417, 1441, 1481, 1486, 1503, 1507, 1530, 1544, 1612, 1631, 1636, 1674, 1739, 3021, 3035, 3113, 3122, 3174, 3192, 3214, 3232, 3268, 3612, 3652, 3681, 3749
Zero-point energy: 158.4 kcal/mol
Entropy at 298.15 K (vibrations below 60 cm^-1 counted as 60): 537.5 J/(mol K)
Rotational constants (GHz): 0.660, 0.201, 0.172